## Calculated electron affinities of radicals (isolated molecules, 298.15 K, machine-learned potential, ±2 kJ/mol)

radical: anion | electron affinity (kJ/mol)
C=CC[N]C=Cc1cccs1: C=CC[N-]C=Cc1cccs1 | 155
C#CCC[C](C=O)OC(C)=O: C#CCC[C-](C=O)OC(C)=O | 193
C#CCCC(C=O)OC([CH2])=O: C#CCCC(C=O)OC([CH2-])=O | 223
N#Cc1ccc(C(CC2CO2)=N[O])cc1: N#Cc1ccc(C(CC2CO2)=N[O-])cc1 | 251
[C]#CCCC(C=O)OC(C)=O: [C-]#CCCC(C=O)OC(C)=O | 315
[O]B(O)c1ccc(CCl)cc1: [O-]B(O)c1ccc(CCl)cc1 | 335
[O]C(=O)C1CC1=O: O=C([O-])C1CC1=O | 375